## Calculated reaction enthalpies from bond strengths (isolated molecules, 298.15 K, bond dissociation enthalpies in kJ/mol, ±3 kJ/mol)

NCNS(=O)(=O)c1cccc(C(N)=O)c1 + chloromethane (CCl) → methane (C) + NCNS(=O)(=O)c1ccc(Cl)c(C(N)=O)c1
Broken: H-C in NCNS(=O)(=O)c1cccc(C(N)=O)c1 471, C-Cl in chloromethane (CCl) 350
Formed: H-C in methane (C) 438, C-Cl in NCNS(=O)(=O)c1ccc(Cl)c(C(N)=O)c1 390
ΔH = 821 - 828 = -7 kJ/mol